**Bonds broken and formed (calculated, isolated molecules, 298.15 K, bond dissociation enthalpies in kcal/mol, ±0.5 kcal/mol)**

OCNCC(F)(F)F + methane (C) → CNCO + CC(F)(F)F; broken N-C in OCNCC(F)(F)F 85.5, C-H in methane (C) 104.7; formed N-C in CNCO 82.3, C-H in CC(F)(F)F 106.1; ΔH 190.2 - 188.4 = 1.8 kcal/mol